Enthalpies of isomers (computed, isolated molecules, 298.15 K, machine-learned potential, ±1.2 kJ/mol):

C8H8F2N2

| isomer | relative enthalpy (kJ/mol) |
| --- | --- |
| FC(F)[N@]1C[C@@H]1c1ccncc1 | 19 |
| FC(F)[N@]1C[C@H]1c1ccncc1 | 0 |

C16H23NSi

| isomer | relative enthalpy (kJ/mol) |
| --- | --- |
| C[Si](C)(C)[C@@H]1CC[C@H](c2ccc(C#N)cc2)CC1 | 9 |
| C[Si](C)(C)[C@@H]1CC[C@@H](c2ccc(C#N)cc2)CC1 | 0 |

C7H12O

| isomer | relative enthalpy (kJ/mol) |
| --- | --- |
| C#C[C@H](C)CCOC | 137 |
| C=C[C@H](C)CCC=O | 0 |